# Computed geometry (isolated molecules, Å, at the energy minimum)

28
C9H17NO
C 0.2275 -1.1040 1.5536
H -2.1887 -1.8045 2.3579
H 1.1580 -0.0229 -0.8068
C -0.0873 1.7070 -1.1030
H -1.3794 -2.7765 -1.0017
H 0.1111 -1.0931 2.6400
H 0.3417 -2.4639 -0.8671
C -0.6438 -2.0893 -0.5764
H 2.5252 2.3580 -1.8701
C 0.0292 0.2977 0.9873
H 0.0244 1.6768 -2.1911
C -0.8435 -0.6866 -1.1402
H 0.7586 0.9799 1.4306
H 2.6764 1.6287 -0.2814
O 0.4749 3.7100 0.0599
N -2.1056 -1.7823 1.3496
C 0.1469 0.3050 -0.5350
H -0.4422 -3.1171 1.2896
H -1.1004 2.0367 -0.8718
C 2.3404 2.5224 -0.8083
H 2.9031 3.3817 -0.4581
H 1.2487 -1.4391 1.3507
H -0.7330 -0.7037 -2.2269
H -1.8576 -0.3468 -0.9203
H -0.9602 0.6697 1.2610
H -2.7550 -2.4698 0.9884
C -0.7379 -2.1178 0.9466
C 0.8684 2.7436 -0.5573

Structure: CC(=O)C[C@H]1CC[C@@H](N)CC1

26
C9H16O
H -2.7369 -2.1932 2.4382
H 2.9025 0.6092 -0.1672
C 0.6633 1.8215 -1.2896
C 0.2450 -0.0841 0.3112
H -0.8605 0.3172 -1.4827
H -1.3514 -1.5324 0.1105
H 1.3734 0.4707 -2.8003
H -1.1618 1.4733 -0.1868
H 0.1945 2.4930 -2.0107
C 1.3634 -0.8739 -0.3648
C -0.7952 -1.0203 0.9024
C -3.0083 -1.1682 2.1873
H 2.5413 1.7036 -2.3553
C -0.3825 0.8931 -0.6813
C 2.4152 0.0488 -0.9706
H -3.5418 -0.7047 3.0109
H 1.0838 2.4496 -0.4988
C 1.7839 1.0290 -1.9531
O -1.5997 0.7450 2.3012
H 0.6767 0.4991 1.1302
C -1.7828 -0.3608 1.8420
H 1.8244 -1.5546 0.3551
H -3.6584 -1.2122 1.3123
H -0.3103 -1.8155 1.4807
H 3.1919 -0.5371 -1.4644
H 0.9303 -1.4960 -1.1564

Structure: CC(=O)CC1CCCCC1 ((2-oxopropyl)cyclohexane)